**Computed geometry (isolated molecules, Å, at the energy minimum)**

22
C6H7F3N4O2
N 1.988 -2.912 -1.246
H -0.298 0.244 -0.288
F 2.846 -0.360 -2.538
O 0.824 -2.667 0.593
N -0.129 -0.552 0.332
O -0.488 -1.263 2.481
H -1.989 2.115 -0.572
F 0.830 0.346 -2.231
F 1.222 -1.296 -3.579
C 0.666 -1.564 -0.115
N -1.029 2.017 -0.268
C -1.502 0.803 1.817
H -1.487 2.934 1.615
C -0.949 2.081 1.195
C 1.384 -1.687 -1.278
H -0.506 2.770 -0.695
N 1.708 -3.526 -0.198
C -0.662 -0.445 1.614
H -1.607 0.917 2.893
H -2.499 0.604 1.413
C 1.577 -0.757 -2.413
H 0.101 2.196 1.467

Structure: NCCC(=O)Nc1onnc1C(F)(F)F

23
C6H12O2S3
C -1.923 2.202 1.095
H -0.293 -0.460 -2.689
H 0.667 -0.646 1.710
H 1.662 -2.681 -0.237
S -0.510 -2.182 -1.062
H 0.238 1.178 0.009
C 1.310 -2.187 -1.142
O -0.918 -1.172 -0.055
C -0.763 1.610 1.846
S 2.059 -0.544 -1.237
H -0.404 -2.089 -3.446
H 1.084 2.310 1.060
H 1.591 -2.780 -2.014
C -0.785 -1.430 -2.667
H -2.291 1.446 0.400
S 2.764 -0.217 0.639
C 0.504 1.383 1.045
C 1.302 0.231 1.613
H -2.713 2.488 1.783
H -1.600 3.060 0.505
H -1.860 -1.311 -2.772
H 1.710 0.470 2.596
O -0.829 1.320 3.020

Structure: CC(=O)CCSSC[S@](C)=O

24
C8H12O3S
C 1.617 -0.895 -0.254
C -1.089 2.062 -2.280
C -0.264 -0.304 -1.844
O 1.134 1.592 -1.589
C 0.432 -1.185 -1.117
H 1.634 0.134 0.088
O 1.633 -1.794 0.870
S -2.505 1.864 -1.177
H -1.137 -0.639 -2.388
H -2.488 2.221 1.148
H 0.396 -3.385 2.660
H -0.728 3.088 -2.279
H -0.991 1.415 0.665
C -1.698 2.198 0.401
H -1.454 1.803 -3.275
C 0.044 1.142 -1.888
H 2.541 -1.105 -0.789
H 1.903 -2.683 3.232
C 0.800 -1.459 1.874
H 0.121 -2.224 -1.125
C 0.868 -2.460 2.987
H -1.204 3.167 0.375
O 0.093 -0.483 1.854
H 0.344 -2.071 3.853

Structure: CSCC(=O)/C=C\COC(C)=O

18
C7H9ClO
H 0.601 -1.460 2.190
Cl -0.837 3.210 0.370
C 0.894 1.031 0.086
H 1.502 1.399 0.917
H -0.771 0.414 1.295
H -0.288 -0.937 -1.399
H 1.577 0.584 -0.641
C 0.314 2.474 -1.851
H -1.536 -2.189 1.107
C -0.081 -0.023 0.571
C -0.867 -0.837 -0.479
H -1.876 -0.515 -0.727
C 0.486 -1.354 1.113
C -0.693 -2.077 0.426
H -0.494 -3.032 -0.053
H 1.432 -1.595 0.627
C 0.209 2.192 -0.569
O 0.429 2.713 -2.984

Structure: O=C=C(Cl)CC1CCC1

20
C6H12O2
H -0.496 -1.672 -1.817
C 2.857 -0.213 0.726
H -3.424 0.774 0.853
H 1.041 -1.943 0.097
C -0.121 -0.792 -1.294
C 1.195 -1.136 -0.627
H 0.031 0.014 -2.011
C -2.511 1.357 0.949
H -0.624 1.623 -0.101
O 1.656 0.027 0.029
H 3.651 -0.532 0.043
H -2.066 1.108 1.910
C -1.136 -0.404 -0.234
H -1.973 1.300 -1.156
H 1.931 -1.468 -1.367
O -1.560 -1.234 0.539
H 3.148 0.717 1.203
C -1.549 1.044 -0.180
H 2.722 -0.985 1.489
H -2.772 2.414 0.949

Structure: CCC(=O)CCOC